Calculated geometry (gas phase, Å, at the energy minimum)

23
C9H12N2
H -2.0902 -0.1707 -2.1916
C -2.3230 2.7366 0.2141
H 3.1377 0.0953 1.5181
H -2.4269 3.5797 0.8854
C 3.1020 -0.8598 0.9991
H 0.5449 -2.9439 0.4384
C -0.3069 -0.4262 -0.1862
H -0.5117 -1.3512 -0.7078
C -1.3972 1.7428 0.4930
N 1.7220 -1.2789 0.8551
H 1.6755 -2.5186 -0.8609
C -2.1292 0.6417 -1.4781
N -3.1376 2.7323 -0.8461
C -1.2682 0.6545 -0.3771
C 0.8116 -0.2949 0.5562
H -3.6886 1.6779 -2.5220
C 1.5436 -2.5666 0.2274
H -0.8062 1.8061 1.3961
H 3.6483 -1.5948 1.5870
H 2.2718 -3.2627 0.6369
H 3.6013 -0.7465 0.0300
H 1.0524 0.6644 0.9993
C -3.0254 1.6836 -1.6662
SMILES: CN(C)/C=C/c1ccncc1

23
C9H12N2
H -2.1733 1.3886 -2.4988
C 0.4395 3.1020 -1.6550
C -0.9847 0.9817 -0.7626
H 1.7052 2.8400 0.0544
H 0.5038 -0.8019 2.6681
C 0.3136 -0.5609 1.6277
H -0.6797 -2.7154 2.5615
C 0.5040 0.7227 1.2454
H 0.9932 3.9530 -2.0309
H 0.9418 1.3684 1.9947
H 1.0248 -0.9750 -0.7623
H 0.8251 -2.7280 -0.6417
H -0.5145 -1.7159 -1.2027
C 0.3252 -1.7668 -0.5080
C 0.1321 1.3662 -0.0125
H 0.6727 -3.4465 1.6693
H -1.6091 0.1630 -0.4341
N -0.6150 2.7231 -2.3841
H -0.9751 -3.5200 1.0257
N -0.0933 -1.6374 0.8765
C 0.8410 2.4754 -0.4846
C -1.3074 1.6796 -1.9172
C -0.2698 -2.8957 1.5712
SMILES: CN(C)/C=C\c1ccncc1

25
C9H13NOS
C 1.6638 1.0227 -1.6811
C -2.1494 -0.4106 2.0546
H 1.7419 2.7513 -0.3478
H -3.0613 0.0485 2.4244
N -3.2172 0.0620 -0.0793
C 1.3584 -0.5515 0.0252
H 0.4066 -2.4358 -0.2568
H -2.0787 -1.4232 2.4525
C 1.2032 0.8482 0.6124
H -1.2939 0.1516 2.4306
O 1.5578 -0.3690 -1.3814
H 0.1554 1.1526 0.5873
C -2.1679 -0.4256 0.5587
H 0.7050 1.3877 -2.0626
C -1.4570 -0.8078 -1.5823
H -0.8704 -1.0931 -2.4402
H 2.4215 1.1465 -2.4521
S -2.9858 -0.0821 -1.7024
H 3.0771 1.6038 -0.1620
C -1.1183 -0.9421 -0.2608
H 0.1035 -1.7120 1.3124
H 2.2574 -1.0272 0.4306
H 1.5589 0.9029 1.6395
C 0.1791 -1.4949 0.2452
C 2.0099 1.6970 -0.3644
SMILES: Cc1nscc1C[C@@H]1CCCO1

28
C10H16O2
H -1.3254 -1.5102 0.5832
H 2.2743 -0.9130 -2.8247
H -1.5988 2.6316 0.6591
C -0.3801 -1.0800 0.2375
H -0.3882 0.4477 -3.6659
C -0.6431 -0.2516 -1.0262
C 0.2190 -0.2531 1.3729
H 1.2005 0.1254 1.0703
H 1.2366 1.2629 -3.5547
H 1.3639 0.6724 -1.1407
C 0.4352 -1.1271 2.5905
H 1.0490 -1.9912 2.3184
C -1.4350 1.0005 -0.6921
O 1.0794 -0.3500 3.5909
H -1.2544 -0.8258 -1.7252
H 0.6473 -1.7221 -2.9472
H -0.5326 -1.4953 2.9502
C 1.2020 -0.8146 -2.7568
C 0.6391 0.1317 -1.7348
H 0.0512 2.2515 0.1563
H 1.2235 -0.9022 4.3601
H 0.2784 -1.9134 -0.0194
C 0.5815 0.4866 -3.1917
O -2.4280 1.3132 -1.3134
C -0.9051 1.8172 0.4622
C -0.6840 0.9341 1.6931
H -1.6496 0.5547 2.0436
H -0.2566 1.5200 2.5045
SMILES: O=C1CC[C@@H](CO)C[C@@H]1C1CC1

22
C10H8O3S
C -3.9259 -1.4825 2.2206
S 4.9257 1.2501 -0.5530
H 2.9668 0.4373 1.3670
C -0.8940 -0.3867 0.5678
O -3.4880 -0.8672 -0.0691
C 3.1957 0.9196 -0.7325
C -3.1096 -1.0282 1.0531
H 4.9760 2.2778 -1.4064
H -4.9399 -1.6763 1.8916
H 3.1348 1.3321 -2.8392
H 0.7327 0.8297 -3.0916
C 1.2095 0.7329 -2.1267
H -1.6998 -0.1384 -1.4305
O 0.3052 -0.2307 1.1870
C -0.8729 -0.0884 -0.7514
C 2.4966 0.5026 0.3970
C 1.1625 0.1952 0.2091
C 2.5572 1.0226 -1.9798
O -1.8180 -0.8101 1.4588
C 0.4920 0.3026 -1.0089
H -3.9199 -0.7130 2.9894
H -3.4867 -2.3811 2.6479
SMILES: CC(=O)Oc1cc2ccc(S)cc2o1